Geometry, computed (isolated molecules, Å, at the energy minimum)

25
C8H13NO3
C 2.1071 -0.4340 2.2134
H 0.3318 1.2739 -0.9763
O 1.2227 -3.7683 2.6881
C -0.3988 1.4332 -2.9847
O 2.8784 -2.6612 3.5465
N 1.8928 -2.7515 2.8352
H -1.4058 2.6927 0.0831
H 2.9660 -0.3770 2.8624
H 0.2310 2.2801 -3.2569
C 1.4427 -1.5737 2.0836
H 0.0818 0.5206 -3.3341
H -1.3482 1.5384 -3.5129
C -0.6308 1.3938 -1.4765
O -0.0712 -0.6163 0.5737
H -2.2453 2.8377 -1.4617
H 1.7745 0.4306 1.6627
H -0.6445 3.5517 -1.2630
H -0.5952 -2.1574 1.8538
H -2.4381 0.1105 -1.6309
C 0.2400 -1.8251 1.2320
H -1.8715 -1.5142 0.0446
C -1.4936 0.2239 -1.1122
C -1.2101 -0.6869 -0.1844
H 0.4521 -2.6189 0.5117
C -1.2678 2.6976 -0.9972

Structure: C=C(CO/C=C\C(C)C)[N+](=O)[O-]

21
C5H11ClO3S
H -0.2080 -1.8410 3.2590
O 1.7725 0.2190 -0.1776
H 0.3446 -1.6735 0.5393
C -0.7285 0.6378 -0.8278
C 1.3598 2.1442 -1.8679
H 1.2065 2.8345 -1.0431
H 0.7443 2.3997 -2.7254
H -0.0805 -0.1058 3.6286
H 1.1038 -0.8658 2.5360
Cl -1.5598 -2.9340 1.0447
O -0.7871 -0.5112 1.7803
H -2.3849 -0.5957 -0.2911
C 0.0632 -0.8619 2.8641
H -0.7574 1.3017 0.0341
C -0.6859 -1.3699 0.7143
C -1.3237 -0.7284 -0.4986
H -1.2253 -1.3984 -1.3503
H -1.2649 1.0865 -1.6632
S 0.9707 0.5070 -1.3346
O 1.0309 -0.3655 -2.4717
H 2.4100 2.1207 -2.1489

Structure: CO[C@@H](Cl)CCS(C)(=O)=O